Computed tautomers (isolated molecules, 298.15 K, ±0.4 kcal/mol)

tautomer A	tautomer B	ΔH (A to B) (kcal/mol)	ΔG (A to B) (kcal/mol)	B at equilibrium (%)
Fc1cccc(S)n1	Fc1cccc(=S)[nH]1	7.5	7.9	<1
N#Cc1cccc(N)n1	N#Cc1cccc(=N)[nH]1	15.8	15.7	<1
N#Cc1cccc(O)n1	N#Cc1cccc(=O)[nH]1	2.7	2.5	1